# Computed reaction thermochemistry (isolated molecules, 298.15 K, from a machine-learned potential, ±0.6 kcal/mol)

reaction: heat of reaction (kcal/mol), ΔG (kcal/mol), log10 K
CCc1coc(N)n1 + C (methane) → CC (ethane) + Cc1coc(N)n1: 2.5, 1.7, -1.3
CCc1coc(N)n1 + O[N+](=O)[O-] (nitric acid) → CCc1nc(N)oc1[N+](=O)[O-] + O (water): -26.5, -25.1, 18.4
CCc1coc(N)n1 + ClCl (chlorine) → CC(Cl)c1coc(N)n1 + Cl (hydrogen chloride): -30.0, -29.2, 21.4
CCc1coc(N)n1 + ClCl (chlorine) → CCc1nc(N)oc1Cl + Cl (hydrogen chloride): -25.9, -25.6, 18.8
CCc1coc(N)n1 + ClCl (chlorine) → Nc1nc(CCCl)co1 + Cl (hydrogen chloride): -29.0, -28.3, 20.8
CCc1coc(O)n1 + ClCl (chlorine) → CCc1nc(O)oc1Cl + Cl (hydrogen chloride): -25.5, -25.2, 18.5
CCc1coc(O)n1 + O[N+](=O)[O-] (nitric acid) → CCc1nc(O)oc1[N+](=O)[O-] + O (water): -24.6, -23.2, 17.0
CCc1coc(O)n1 + ClCl (chlorine) → Oc1nc(CCCl)co1 + Cl (hydrogen chloride): -28.6, -28.0, 20.5
CCc1coc(O)n1 + C (methane) → CC (ethane) + Cc1coc(O)n1: 2.5, 1.7, -1.3
CCc1coc(O)n1 + ClCl (chlorine) → CC(Cl)c1coc(O)n1 + Cl (hydrogen chloride): -29.6, -28.8, 21.1
CCc1coc(OC(C)=O)n1 + ClCl (chlorine) → CCc1coc(OC(=O)CCl)n1 + Cl (hydrogen chloride): -21.9, -21.1, 15.5
CCc1coc(OC(C)=O)n1 + C (methane) → CC (ethane) + CCc1coc(OC=O)n1: 10.5, 9.8, -7.2
CCc1coc(OC(C)=O)n1 + O[N+](=O)[O-] (nitric acid) → CCc1nc(OC(C)=O)oc1[N+](=O)[O-] + O (water): -23.8, -22.3, 16.4
CCc1coc(OC(C)=O)n1 + O (water) → CC(=O)O (acetic acid) + CCc1coc(O)n1: -6.5, -7.5, 5.5
CCc1coc(OC(C)=O)n1 + C (methane) → CC (ethane) + CC(=O)Oc1nc(C)co1: 2.6, 1.7, -1.2
CCc1coc(OC(C)=O)n1 + ClCl (chlorine) → CCc1nc(OC(C)=O)oc1Cl + Cl (hydrogen chloride): -25.7, -25.3, 18.5
CCc1coc(OC(C)=O)n1 + ClCl (chlorine) → CC(=O)Oc1nc(C(C)Cl)co1 + Cl (hydrogen chloride): -29.6, -28.7, 21.0
CCc1coc(S)n1 + ClCl (chlorine) → CC(Cl)c1coc(S)n1 + Cl (hydrogen chloride): -29.6, -28.7, 21.0
CCc1coc(S)n1 + ClCl (chlorine) → CCc1nc(S)oc1Cl + Cl (hydrogen chloride): -25.7, -25.3, 18.5
CCc1coc(S)n1 + O[N+](=O)[O-] (nitric acid) → CCc1nc(S)oc1[N+](=O)[O-] + O (water): -24.1, -22.6, 16.6
CCc1coc(S)n1 + ClCl (chlorine) → Sc1nc(CCCl)co1 + Cl (hydrogen chloride): -28.6, -27.9, 20.5
CCc1coc(S)n1 + C (methane) → CC (ethane) + Cc1coc(S)n1: 2.5, 1.8, -1.3
CCc1coc(SC)n1 + ClCl (chlorine) → CCc1nc(SC)oc1Cl + Cl (hydrogen chloride): -25.9, -25.5, 18.7
CCc1coc(SC)n1 + ClCl (chlorine) → CCc1coc(SCCl)n1 + Cl (hydrogen chloride): -25.2, -24.3, 17.8
CCc1coc(SC)n1 + ClCl (chlorine) → CSc1nc(CCCl)co1 + Cl (hydrogen chloride): -28.5, -28.1, 20.6
CCc1coc(SC)n1 + OO (hydrogen peroxide) → CCc1coc(S(C)=O)n1 + O (water): -43.4, -42.0, 30.8
CCc1coc(SC)n1 + O[N+](=O)[O-] (nitric acid) → CCc1nc(SC)oc1[N+](=O)[O-] + O (water): -24.7, -23.2, 17.0
CCc1coc(SC)n1 + C (methane) → CC (ethane) + CSc1nc(C)co1: 2.6, 1.7, -1.3
CCc1cocn1 + ClCl (chlorine) → CCc1ncoc1Cl + Cl (hydrogen chloride): -25.9, -25.5, 18.7
CCc1cocn1 + ClCl (chlorine) → CCc1coc(Cl)n1 + Cl (hydrogen chloride): -26.1, -25.6, 18.7
CCc1cocn1 + ClCl (chlorine) → CC(Cl)c1cocn1 + Cl (hydrogen chloride): -29.7, -29.0, 21.2
CCc1cocn1 + O[N+](=O)[O-] (nitric acid) → CCc1coc([N+](=O)[O-])n1 + O (water): -19.8, -18.7, 13.7
CCc1cocn1 + C (methane) → CC (ethane) + Cc1cocn1: 2.5, 1.7, -1.2
CCc1cocn1 + ClCl (chlorine) → ClCCc1cocn1 + Cl (hydrogen chloride): -28.7, -28.2, 20.7
CCc1cocn1 + O[N+](=O)[O-] (nitric acid) → CCc1ncoc1[N+](=O)[O-] + O (water): -23.7, -22.3, 16.4